# Calculated tautomers (gas phase, 298.15 K, ±0.4 kcal/mol)

tautomer A	tautomer B	ΔH (A to B) (kcal/mol)	ΔG (A to B) (kcal/mol)
C#CCNC(O)=NCS	C#CCNC(=O)NCS	-15.0	-15.2
C#CCN=C(O)NCS	C#CCNC(=O)NCS	-14.4	-14.9
C=CCNC(O)=NC	C=CCNC(=O)NC	-16.2	-16.7
C=CCN=C(O)NC	C=CCNC(=O)NC	-16.2	-16.8
CCCN=C(O)NC	CCCNC(=O)NC	-16.8	-17.1
CCCNC(O)=NC	CCCNC(=O)NC	-17.1	-17.2
CCCN=C(O)NCC	CCCNC(=O)NCC	-17.0	-17.1
CCCNC(O)=NCC	CCCNC(=O)NCC	-17.3	-17.1